**Computed proton affinities (gas phase, 298.15 K, ±2 kJ/mol)**

COC(=O)C1CCC(=O)C(c2ccccc2)C1

ion formed: atom | proton affinity (kJ/mol)
- COC(=O)C1CCC(=[OH+])C(c2ccccc2)C1: O | 885.1
- COC(=[OH+])C1CCC(=O)C(c2ccccc2)C1: O | 840.2
- C[OH+]C(=O)C1CCC(=O)C(c2ccccc2)C1: O | 746.5

CC(=O)OCC(N)(O)S

- CC(=O)OCC([NH3+])(O)S: N | 913.8
- CC(=[OH+])OCC(N)(O)S: O | 861.4

CN(C)C1CCCC(F)O1

- C[NH+](C)C1CCCC(F)O1: N | 950.5